Heats of reaction (computed, gas phase, 298.15 K, ±0.6 kcal/mol)

| reaction | type | reaction enthalpy (kcal/mol) | Gibbs energy of reaction (kcal/mol) |
| --- | --- | --- | --- |
| CC(=O)NCNCS + chlorine, ClCl → O=C(CCl)NCNCS + hydrogen chloride, Cl | chlorination of a saturated carbon | -24.4 | -24.0 |
| CC(=O)NCNCS + chlorine, ClCl → CC(=O)NC(Cl)NCS + hydrogen chloride, Cl | chlorination of a saturated carbon | -30.3 | -30.0 |
| COCNS(=O)(=O)c1cccc(N)c1 + chlorine, ClCl → COC(Cl)NS(=O)(=O)c1cccc(N)c1 + hydrogen chloride, Cl | chlorination of a saturated carbon | -31.1 | -30.4 |
| COCNS(=O)(=O)c1cccc(N)c1 + chlorine, ClCl → COCNS(=O)(=O)c1cc(N)ccc1Cl + hydrogen chloride, Cl | chlorination of the aromatic ring | -26.0 | -25.4 |
| COC=CCSC + 1,3-butadiene, C=CC=C → COC1CC=CCC1CSC | Diels-Alder reaction with 1,3-butadiene | -37.1 | -22.3 |
| COC=CCSC + hydrogen peroxide, OO → COC=CCS(C)=O + water, O | oxidation of the sulfur atom with hydrogen peroxide | -52.6 | -51.0 |
| CC(=O)C1CCCC(C=O)N1 + water, O → CC(=O)C1CCCC(C(O)O)N1 | hydration of the carbonyl group | -10.5 | 1.6 |
| CC(=O)C1CCCC(C=O)N1 + hydroxylamine, NO → CC(=NO)C1CCCC(C=O)N1 + water, O | oxime formation | -11.1 | -9.5 |
| CC(=O)C1COC(C)C1 + methane, C → ethane, CC + CC1CC(C=O)CO1 | exchange of groups with methane | 9.8 | 9.3 |
| CC(=O)C1COC(C)C1 + methylamine, CN → CN=C(C)C1COC(C)C1 + water, O | imine formation with methylamine | -0.6 | 0.9 |
| CC(C)(CCN)c1ccccc1 + nitric acid, O[N+](=O)[O-] → CC(C)(CCN)c1ccc([N+](=O)[O-])cc1 + water, O | nitration of the aromatic ring with nitric acid | -31.3 | -29.7 |
| CC(C)(CCN)c1ccccc1 + methane, C → tert-butylbenzene, CC(C)(C)c1ccccc1 + ethylamine, CCN | exchange of groups with methane | 2.2 | 0.2 |
| CCCC(=O)N=CCO + hydrogen, [H][H] → CCCC(=O)NCCO | hydrogenation of the C=N bond | -33.6 | -24.3 |
| CCCC(=O)N=CCO + chlorine, ClCl → CC(Cl)CC(=O)N=CCO + hydrogen chloride, Cl | chlorination of a saturated carbon | -31.2 | -30.5 |
| C1CSC23CNCC2CC3C1 + chlorine, ClCl → ClC1NCC23SCCCC2CC13 + hydrogen chloride, Cl | chlorination of a saturated carbon | -35.9 | -35.5 |
| C1CSC23CNCC2CC3C1 + hydrogen, [H][H] → C1CNCC2SCCCC2C1 | opening of the four-membered ring with hydrogen | -29.7 | -21.4 |